Tautomeric equilibria, calculated (gas phase, 298.15 K, ±0.3 kcal/mol)

tautomer A: tautomer B; ΔH (A to B) (kcal/mol); ΔG (A to B) (kcal/mol)
OC=C(Br)C[SiH3]: O=CC(Br)C[SiH3]; -5.0; -5.4